Conformers, computed (gas phase, atoms numbered as in the SMILES, hydrogens last, ±0.1 kcal/mol):

CCc1cnc2c(n1)[C@@H](C)CC2:

conformer	shape	relative energy (kcal/mol)
1	C1-C2-C3-C4 -116°	0.00
2	C1-C2-C3-C4 -110°	0.46

CCc1cnc2c(n1)[C@@H](C/C=N/O)C[C@@H]2[C@@H](N)OC1CSC1:

conformer	shape	relative energy (kcal/mol)
1	C1-C2-C3-C4 -107°; C7-C9-C10-C11 -178°; C9-C10-C11-N12 -114°; C11-N12-O13-H33 179°; C14-C15-C16-N17 -179°	0.00
2	C1-C2-C3-C4 111°; C7-C9-C10-C11 58°; C9-C10-C11-N12 108°; C11-N12-O13-H33 -177°; C14-C15-C16-N17 177°; hydrogen bond N17-H···N5 2.26 Å	0.71
3	C1-C2-C3-C4 111°; C7-C9-C10-C11 -176°; C9-C10-C11-N12 -113°; C11-N12-O13-H33 179°; C14-C15-C16-N17 177°; hydrogen bond N17-H···N5 2.26 Å	1.36
4	C1-C2-C3-C4 111°; C7-C9-C10-C11 -176°; C9-C10-C11-N12 116°; C11-N12-O13-H33 -179°; C14-C15-C16-N17 173°; hydrogen bond N17-H···N5 2.28 Å	1.78
5	C1-C2-C3-C4 -109°; C7-C9-C10-C11 -177°; C9-C10-C11-N12 -114°; C11-N12-O13-H33 180°; C14-C15-C16-N17 -65°	2.07

CCc1cnc2c(n1)[C@@H](C/C=N/O)C[C@@H]2[C@H](N)OC1CSC1:

conformer	shape	relative energy (kcal/mol)
1	C1-C2-C3-C4 110°; C7-C9-C10-C11 54°; C9-C10-C11-N12 112°; C11-N12-O13-H33 -179°; C14-C15-C16-N17 -60°	0.00
2	C1-C2-C3-C4 111°; C7-C9-C10-C11 -177°; C9-C10-C11-N12 117°; C11-N12-O13-H33 -180°; C14-C15-C16-N17 177°	0.67
3	C1-C2-C3-C4 106°; C7-C9-C10-C11 65°; C9-C10-C11-N12 -99°; C11-N12-O13-H33 178°; C14-C15-C16-N17 -70°	1.24
4	C1-C2-C3-C4 111°; C7-C9-C10-C11 55°; C9-C10-C11-N12 113°; C11-N12-O13-H33 -179°; C14-C15-C16-N17 -61°	1.26
5	C1-C2-C3-C4 3°; C7-C9-C10-C11 -176°; C9-C10-C11-N12 117°; C11-N12-O13-H33 -179°; C14-C15-C16-N17 177°	1.70

CCc1cnc2c(n1)[C@@H](C/C=N/O)C[C@H]2[C@H](N)OC1CSC1:

conformer	shape	relative energy (kcal/mol)
1	C1-C2-C3-C4 111°; C7-C9-C10-C11 -72°; C9-C10-C11-N12 -117°; C11-N12-O13-H33 180°; C14-C15-C16-N17 -174°; hydrogen bond N17-H···N5 2.25 Å	0.00
2	C1-C2-C3-C4 37°; C7-C9-C10-C11 59°; C9-C10-C11-N12 121°; C11-N12-O13-H33 -178°; C14-C15-C16-N17 -177°; hydrogen bond N17-H···N5 2.26 Å	0.84
3	C1-C2-C3-C4 -2°; C7-C9-C10-C11 179°; C9-C10-C11-N12 116°; C11-N12-O13-H33 -179°; C14-C15-C16-N17 -178°; hydrogen bond N17-H···N5 2.25 Å	1.83
4	C1-C2-C3-C4 109°; C7-C9-C10-C11 -174°; C9-C10-C11-N12 3°; C11-N12-O13-H33 180°; C14-C15-C16-N17 50°	2.43
5	C1-C2-C3-C4 111°; C7-C9-C10-C11 179°; C9-C10-C11-N12 114°; C11-N12-O13-H33 -180°; C14-C15-C16-N17 51°	3.18